Bond dissociation enthalpies (calculated, isolated molecules, 298.15 K, from a machine-learned potential, ±2 kJ/mol)

**CC(=O)OCCCCOS(C)(=O)=O**

| bond | radicals formed | bond dissociation enthalpy (kJ/mol) |
| --- | --- | --- |
| C-S | CC(=O)OCCCCO[S](=O)=O + [CH3] (methyl radical) | 333 |
| O-S | CC(=O)OCCCC[O] + C[S](=O)=O | 344 |
| C-O | [CH2]CCCOC(C)=O + CS([O])(=O)=O | 376 |
| C-O | CC([O])=O + [CH2]CCCOS(C)(=O)=O | 380 |
| C-C | [CH2]OC(C)=O + [CH2]CCOS(C)(=O)=O | 381 |
| C-C | [CH2]CCOC(C)=O + [CH2]OS(C)(=O)=O | 387 |
| C-C | [CH2]COC(C)=O + [CH2]COS(C)(=O)=O | 390 |
| C-C | [CH3] (methyl radical) + CS(=O)(=O)OCCCCO[C]=O | 395 |
| C-H | CC(=O)O[CH]CCCOS(C)(=O)=O + [H] (hydrogen atom) | 409 |
| C-H | CC(=O)OC[CH]CCOS(C)(=O)=O + [H] (hydrogen atom) | 413 |
| C-H | [CH2]C(=O)OCCCCOS(C)(=O)=O + [H] (hydrogen atom) | 413 |
| C-H | CC(=O)OCCC[CH]OS(C)(=O)=O + [H] (hydrogen atom) | 414 |
| C-H | CC(=O)OCC[CH]COS(C)(=O)=O + [H] (hydrogen atom) | 415 |
| C-O | C[C]=O (acetyl radical) + CS(=O)(=O)OCCCC[O] | 424 |
| C-H | [CH2]S(=O)(=O)OCCCCOC(C)=O + [H] (hydrogen atom) | 438 |

**C#CC1CC(=O)N(C(N)=O)C1**

| bond | radicals formed | bond dissociation enthalpy (kJ/mol) |
| --- | --- | --- |
| C-H | C#C[C]1CC(=O)N(C(N)=O)C1 + [H] (hydrogen atom) | 362 |
| C-H | C#CC1[CH]C(=O)N(C(N)=O)C1 + [H] (hydrogen atom) | 403 |
| C-H | C#CC1[CH]N(C(N)=O)C(=O)C1 + [H] (hydrogen atom) | 404 |
| C-N | C#CC1C[N]C(=O)C1 + N[C]=O | 433 |
| C-N | C#CC1CC(=O)N([C]=O)C1 + [NH2] (amino radical) | 442 |
| N-H | C#CC1CC(=O)N(C([NH])=O)C1 + [H] (hydrogen atom) | 485 |
| C-C | [C]#C + NC(=O)N1C[CH]CC1=O | 510 |
| C-H | [C]#CC1CC(=O)N(C(N)=O)C1 + [H] (hydrogen atom) | 560 |

**CC(C=O)CN**

| bond | radicals formed | bond dissociation enthalpy (kJ/mol) |
| --- | --- | --- |
| C-C | C[CH]C=O + [CH2]N | 303 |
| C-C | [CH3] (methyl radical) + NC[CH]C=O | 341 |
| C-C | C[CH]CN + [CH]=O (formyl radical) | 350 |
| C-N | [CH2]C(C)C=O + [NH2] (amino radical) | 363 |
| C-H | C[C](C=O)CN + [H] (hydrogen atom) | 370 |
| C-H | CC([C]=O)CN + [H] (hydrogen atom) | 375 |
| C-H | CC([CH]N)C=O + [H] (hydrogen atom) | 383 |
| N-H | CC(C=O)C[NH] + [H] (hydrogen atom) | 420 |
| C-H | [CH2]C(C=O)CN + [H] (hydrogen atom) | 425 |